**Bond dissociation enthalpies (computed, gas phase, 298.15 K, machine-learned potential, ±2 kJ/mol)**

CSN1CCC(F)CC1

bond: radicals formed, bond dissociation enthalpy (kJ/mol)
C-F: CSN1CC[CH]CC1 + fluorine atom ([F]), 483
C-H: CSN1C[CH]C(F)CC1 + hydrogen atom ([H]), 425
C-H: CSN1CC[C](F)CC1 + hydrogen atom ([H]), 418
C-H: [CH2]SN1CCC(F)CC1 + hydrogen atom ([H]), 394
C-H: CSN1[CH]CC(F)CC1 + hydrogen atom ([H]), 390
N-S: C[S] + FC1CC[N]CC1, 261
C-S: methyl radical ([CH3]) + FC1CCN([S])CC1, 242

NC(=O)CS(=O)(=O)NCS

N-H: [NH]C(=O)CS(=O)(=O)NCS + hydrogen atom ([H]), 482
C-N: amino radical ([NH2]) + O=[C]CS(=O)(=O)NCS, 427
N-H: NC(=O)CS(=O)(=O)[N]CS + hydrogen atom ([H]), 425
C-H: NC(=O)[CH]S(=O)(=O)NCS + hydrogen atom ([H]), 411
C-H: NC(=O)CS(=O)(=O)N[CH]S + hydrogen atom ([H]), 383
C-C: N[C]=O + [CH2]S(=O)(=O)NCS, 374
S-H: NC(=O)CS(=O)(=O)NC[S] + hydrogen atom ([H]), 371
C-N: [NH]S(=O)(=O)CC(N)=O + [CH2]S, 356
N-S: NC(=O)C[S](=O)=O + [NH]CS, 316
C-S: [CH2]C(N)=O + O=[S](=O)NCS, 302
C-S: [CH2]NS(=O)(=O)CC(N)=O + sulfanyl radical ([SH]), 295

COC(=O)CC=CC(=O)CO

C-H: COC(=O)CC=[C]C(=O)CO + hydrogen atom ([H]), 460
C-H: COC(=O)C[C]=CC(=O)CO + hydrogen atom ([H]), 457
O-H: COC(=O)CC=CC(=O)C[O] + hydrogen atom ([H]), 456
C-O: methoxy radical (C[O]) + O=[C]CC=CC(=O)CO, 422
C-H: [CH2]OC(=O)CC=CC(=O)CO + hydrogen atom ([H]), 418
C-C: [CH]=CCC(=O)OC + O=[C]CO, 416
C-C: [CH2]C(=O)OC + [CH]=CC(=O)CO, 407
C-O: [CH2]C(=O)C=CCC(=O)OC + hydroxyl radical ([OH]), 378
C-O: methyl radical ([CH3]) + [O]C(=O)CC=CC(=O)CO, 373
C-C: COC(=O)CC=C[C]=O + [CH2]O, 345
C-H: COC(=O)[CH]C=CC(=O)CO + hydrogen atom ([H]), 337
C-H: COC(=O)CC=CC(=O)[CH]O + hydrogen atom ([H]), 334
C-C: CO[C]=O + [CH2]C=CC(=O)CO, 315

NN1CCC(S)C1

C-H: NN1C[CH]C(S)C1 + hydrogen atom ([H]), 402
C-H: NN1CC[C](S)C1 + hydrogen atom ([H]), 385
C-H: NN1[CH]CC(S)C1 + hydrogen atom ([H]), 384
C-H: NN1[CH]C(S)CC1 + hydrogen atom ([H]), 375
S-H: NN1CCC([S])C1 + hydrogen atom ([H]), 366
N-H: [NH]N1CCC(S)C1 + hydrogen atom ([H]), 339
C-S: NN1C[CH]CC1 + sulfanyl radical ([SH]), 303
N-N: amino radical ([NH2]) + SC1CC[N]C1, 254

CSc1ccc(C(C)=O)nn1

C-H: CSc1c[c]c(C(C)=O)nn1 + hydrogen atom ([H]), 477
C-H: CSc1[c]cc(C(C)=O)nn1 + hydrogen atom ([H]), 468
C-C: CSc1cc[c]nn1 + acetyl radical (C[C]=O), 402
C-H: [CH2]C(=O)c1ccc(SC)nn1 + hydrogen atom ([H]), 400
C-H: [CH2]Sc1ccc(C(C)=O)nn1 + hydrogen atom ([H]), 399
C-C: CSc1ccc([C]=O)nn1 + methyl radical ([CH3]), 374
C-S: C[S] + CC(=O)c1cc[c]nn1, 363
C-S: methyl radical ([CH3]) + CC(=O)c1ccc([S])nn1, 319

CC(=O)OC(C)CC1CO1

C-H: CC(=O)OC(C)CC1[CH]O1 + hydrogen atom ([H]), 433
C-H: CC(=O)OC(C)C[C]1CO1 + hydrogen atom ([H]), 431
C-H: [CH2]C(CC1CO1)OC(C)=O + hydrogen atom ([H]), 431
C-O: acetyl radical (C[C]=O) + CC([O])CC1CO1, 424
C-H: C[C](CC1CO1)OC(C)=O + hydrogen atom ([H]), 415
C-H: [CH2]C(=O)OC(C)CC1CO1 + hydrogen atom ([H]), 414
C-H: CC(=O)OC(C)[CH]C1CO1 + hydrogen atom ([H]), 410
C-C: [CH2]C(C)OC(C)=O + [CH]1CO1, 408
C-C: methyl radical ([CH3]) + CC(CC1CO1)O[C]=O, 393
C-C: CC(=O)O[CH]CC1CO1 + methyl radical ([CH3]), 380
C-O: CC([O])=O + C[CH]CC1CO1, 380
C-C: C[CH]OC(C)=O + [CH2]C1CO1, 365